Bonds broken and formed, computed (isolated molecules, 298.15 K, bond dissociation enthalpies in kJ/mol, machine-learned potential, ±2 kJ/mol)

CCC(C)CC(F)(F)F + hydrogen, [H][H] -> ethane, CC + CCCC(F)(F)F; broken C-C in CCC(C)CC(F)(F)F 361, H-H in hydrogen, [H][H] 435; formed C-H in ethane, CC 423, C-H in CCCC(F)(F)F 416; ΔH 796 - 839 = -43 kJ/mol

CCC(C)COC(C)=O + hydrogen chloride, Cl -> CC(=O)OCC(C)C(C)Cl + hydrogen, [H][H]; broken C-H in CCC(C)COC(C)=O 412, Cl-H in hydrogen chloride, Cl 431; formed C-Cl in CC(=O)OCC(C)C(C)Cl 356, H-H in hydrogen, [H][H] 435; ΔH 843 - 791 = 52 kJ/mol